## Tautomers (computed, isolated molecules, 298.15 K, ±1.2 kJ/mol)

tautomer A   tautomer B   ΔH (A to B) (kJ/mol)  ΔG (A to B) (kJ/mol)  B at equilibrium (%)
C=NC(O)=CO   C=NC(=O)CO   -43.2                 -44.0                 >99
C=NC(O)C=O   C=NC(=O)CO   -26.8                 -29.8                 >99
C=NC(O)=COC  C=NC(=O)COC  -31.8                 -32.7                 >99